# Electron affinities of radicals (computed, isolated molecules, 298.15 K, machine-learned potential, ±2 kJ/mol)

radical	anion	electron affinity (kJ/mol)
CC#CC(=O)[CH]C(=O)c1cccs1	CC#CC(=O)[CH-]C(=O)c1cccs1	302.5
[O]CC=Cc1ccc(F)cc1	[O-]CC=Cc1ccc(F)cc1	217.0
[CH2]C(=O)Nc1cccnc1[N+](=O)[O-]	[CH2-]C(=O)Nc1cccnc1[N+](=O)[O-]	241.5
CC(=O)[N]c1cccnc1[N+](=O)[O-]	CC(=O)[N-]c1cccnc1[N+](=O)[O-]	337.6
[NH]C(=O)c1cc(Cl)ccc1C1CC1	[NH-]C(=O)c1cc(Cl)ccc1C1CC1	310.2
[O]N=Cc1ccc(B(O)O)c(Cl)c1	[O-]N=Cc1ccc(B(O)O)c(Cl)c1	214.4
[O]B(O)c1ccc(C=NO)cc1Cl	[O-]B(O)c1ccc(C=NO)cc1Cl	343.1
C=CC(OC(=O)[CH]C1CO1)c1ccco1	C=CC(OC(=O)[CH-]C1CO1)c1ccco1	214.6
CSCO[CH]C(C)=O	CSCO[CH-]C(C)=O	158.8
[CH2]C(=O)COCSC	[CH2-]C(=O)COCSC	207.8
CC[CH]C(=O)Nc1cccc(C2CC2)c1	CC[CH-]C(=O)Nc1cccc(C2CC2)c1	172.9
CCCC(=O)[N]c1cccc(C2CC2)c1	CCCC(=O)[N-]c1cccc(C2CC2)c1	269.6
[CH2]S(=O)(=O)C=C(C1CC1)C1CC1	[CH2-]S(=O)(=O)C=C(C1CC1)C1CC1	217.6
[CH2]C(=O)ON=CCl	[CH2-]C(=O)ON=CCl	213.3